**Enthalpies of homolysis of CSC1CC(OCC2CCC2)OC1C(=O)c1nnno1, calculated (gas phase, 298.15 K, some bonds left out, ±0.03 eV)**

bond,radicals formed,enthalpy of homolysis (eV)
C-S,[CH3] (methyl radical) + O=C(c1nnno1)C1OC(OCC2CCC2)CC1[S],3.232
C-S,C[S] + O=C(c1nnno1)C1[CH]CC(OCC2CCC2)O1,3.061
C-O,CSC1C[CH]OC1C(=O)c1nnno1 + [O]CC1CCC1,3.891
C-O,CSC1CC([O])OC1C(=O)c1nnno1 + [CH2]C1CCC1,3.775
C-C,[CH2]OC1CC(SC)C(C(=O)c2nnno2)O1 + [CH]1CCC1,3.857
C-C,CSC1[CH]OC(OCC2CCC2)C1 + O=[C]c1nnno1,3.677
C-H,[CH2]SC1CC(OCC2CCC2)OC1C(=O)c1nnno1 + [H] (hydrogen atom),4.117
C-H,CS[C]1CC(OCC2CCC2)OC1C(=O)c1nnno1 + [H] (hydrogen atom),3.974
C-H,CSC1[CH]C(OCC2CCC2)OC1C(=O)c1nnno1 + [H] (hydrogen atom),4.272
C-H,CSC1C[C](OCC2CCC2)OC1C(=O)c1nnno1 + [H] (hydrogen atom),4.207
C-H,CSC1CC(O[CH]C2CCC2)OC1C(=O)c1nnno1 + [H] (hydrogen atom),4.178
C-H,CSC1CC(OC[C]2CCC2)OC1C(=O)c1nnno1 + [H] (hydrogen atom),4.321
C-H,CSC1CC(OCC2[CH]CC2)OC1C(=O)c1nnno1 + [H] (hydrogen atom),4.374
C-H,CSC1CC(OCC2C[CH]C2)OC1C(=O)c1nnno1 + [H] (hydrogen atom),4.338
C-H,CSC1CC(OCC2CCC2)O[C]1C(=O)c1nnno1 + [H] (hydrogen atom),3.452